Proton affinities, calculated (isolated molecules, 298.15 K, ±0.5 kcal/mol)

C=Cc1ccc(CC(=O)O)cc1:

ion formed: atom, proton affinity (kcal/mol)
C=Cc1ccc(CC(O)=[OH+])cc1: O, 199.5

CS(=O)(=O)c1ccncc1C(F)(F)F:

CS(=O)(=O)c1cc[nH+]cc1C(F)(F)F: N, 207.5
CS(=O)(=[OH+])c1ccncc1C(F)(F)F: O, 188.1

NC(=O)C1CCCC(C=O)N1:

NC(=O)C1CCCC(C=O)[NH2+]1: N, 226.2
NC(=[OH+])C1CCCC(C=O)N1: O, 217.5

SCOCC1CC1:

SC[OH+]CC1CC1: O, 195.1
[SH2+]COCC1CC1: S, 192.9